A distorted molecule, calculated forces (kJ/mol/Å, ±0.9) and positions (Å). Atoms in the order of the SMILES, hydrogens last

**CC(=O)CCC(=O)/C=C\C(=O)O**

Energy above the relaxed shape: 45.1 kJ/mol

22
forces, positions
C -1.3 2.0 -1.2 0.487 0.683 -3.432
C 2.6 -2.2 -0.3 0.752 0.813 -1.959
O -1.7 1.5 -1.0 1.705 0.292 -1.423
C 1.3 0.5 2.5 -0.242 1.634 -1.160
C -1.6 -0.9 -1.6 -0.016 1.472 0.328
C -1.9 -3.2 -3.5 -0.302 0.067 0.793
O 3.2 8.1 -0.4 -0.922 -0.708 0.080
C 3.4 -2.2 9.9 0.184 -0.268 2.151
C 7.9 61.7 -28.3 0.092 -1.419 2.839
C -45.2 660.0 -622.1 -0.514 -2.758 2.531
O 63.2 -743.6 727.4 -0.446 -3.548 3.307
O -27.7 29.5 -83.8 -1.108 -2.967 1.367
H 0.4 -0.2 0.2 1.328 0.206 -3.923
H -0.2 -1.4 0.5 0.295 1.661 -3.875
H 0.6 0.3 0.2 -0.411 0.080 -3.575
H -0.2 -0.9 0.0 -0.128 2.679 -1.456
H -0.7 0.1 -0.5 -1.251 1.334 -1.442
H 0.7 0.4 0.4 1.010 1.721 0.595
H -0.2 1.3 0.7 -0.666 2.139 0.901
H 1.2 3.3 -0.8 0.696 0.547 2.647
H 0.0 -0.4 -0.3 0.531 -1.433 3.828
H -3.7 -13.7 2.1 -1.080 -2.158 0.809

Bond to hydrogen, length, relaxed length, force on H away from its neighbour:
C1–H13 1.084 1.084 0.3
C1–H14 1.091 1.091 -1.4
C1–H15 1.091 1.091 -0.7
C4–H16 1.092 1.092 -0.9
C4–H17 1.090 1.090 0.7
C5–H18 1.089 1.089 0.8
C5–H19 1.093 1.093 1.3
C8–H20 1.083 1.083 2.7
C9–H21 1.082 1.082 -0.3
O12–H22 0.983 0.983 -12.6